## Geometry (calculated, isolated molecules, Å, at the energy minimum)

32
C16H15N
H -1.2314 -3.8829 -2.8057
C -0.4178 -2.1486 -1.8734
H -0.1782 -4.4474 1.3164
C 1.4891 0.8484 1.5890
H 2.3072 3.2336 0.5621
C 1.2415 3.2191 0.7527
H -2.5533 3.1709 1.4309
H -1.4930 5.2070 0.5014
H 0.9250 -1.9064 2.5563
H -1.1857 1.1718 1.9125
C -0.8940 4.3339 0.7176
C 0.1803 -2.4735 0.5035
C -0.2404 -3.8092 0.4458
C 0.4730 4.3469 0.4738
C 0.7174 -1.6336 1.5355
H 0.4852 -0.8809 -3.3574
H -1.0717 -5.3190 -0.8154
C 0.0886 -1.6801 -0.6578
C 0.9353 -0.3999 0.9863
C -0.8296 -3.4718 -1.8886
H 0.5248 0.3798 -0.9346
C -0.7394 -4.2925 -0.7495
C -0.7204 2.0659 1.5166
H 0.9436 5.2309 0.0673
C 0.6561 2.0712 1.2800
N 0.5710 -0.4300 -0.3439
H -1.1309 -0.3809 -2.8674
C -1.4895 3.1884 1.2403
H 1.5542 0.7011 2.6679
H 2.5079 1.0147 1.2305
H -0.9237 -1.7772 -3.9225
C -0.5015 -1.2497 -3.0703

Structure: Cc1cccc2cc(Cc3ccccc3)[nH]c12

27
C11H14N2
C -0.6224 0.7362 1.2451
H 2.0392 -2.1327 1.0593
H 2.3969 -1.0307 2.3980
H -0.7733 1.8175 -3.9092
H -1.7590 3.1836 0.0386
C -0.7876 1.2555 -0.0852
H -1.1645 -0.8719 3.4099
C -0.2343 0.3100 -0.9695
C 1.7369 -1.8397 2.0607
H 0.4780 -1.6443 -0.5650
C -0.0006 -0.4788 1.1229
H 0.0930 -1.9211 4.0787
H -0.1428 -1.5207 -3.1698
C -0.2085 0.4707 -2.3536
N 0.3358 -1.4352 2.0776
H 0.3798 -0.2586 -4.2812
C -0.7692 1.6443 -2.8408
C -1.3343 2.4309 -0.6113
H 1.8630 -2.6955 2.7207
H -1.7365 3.5126 -2.4106
H 1.4373 -0.7684 -2.9651
C 0.3986 -0.5748 -3.2407
N 0.2695 -0.7300 -0.2092
C -0.0976 -1.0803 3.4154
H -0.9109 1.2114 2.1656
H 0.4327 -0.2008 3.8038
C -1.3195 2.6108 -1.9848

Structure: Cc1cccc2cc(N(C)C)[nH]c12

21
C9H10N2
H 1.5460 2.5638 1.0889
C -0.9561 -2.2409 -1.1107
H -0.1359 -2.8776 -0.7737
C 1.9784 0.8981 -0.2462
H -1.8719 -2.8269 -1.0782
H 3.8709 0.2947 -0.5693
H -3.0966 -1.3438 0.3524
N 3.2637 1.0782 -0.7639
C -2.3203 0.4542 1.2440
H -3.2432 0.6628 1.7667
C -1.2458 1.3180 1.3801
H 3.6870 1.9210 -0.4089
H -1.3213 2.1979 2.0038
C 1.2198 1.6684 0.5885
N 1.2605 -0.2060 -0.6497
C -0.0103 -0.1332 -0.1050
C -0.0643 1.0296 0.6885
H -0.7639 -1.9803 -2.1537
C -2.2373 -0.6916 0.4383
H 1.5177 -0.7694 -1.4389
C -1.0772 -1.0170 -0.2530

Structure: Cc1cccc2cc(N)[nH]c12

20
C9H9NO
C -0.9232 1.2746 -1.5124
H 2.2587 0.6641 -1.8241
C -1.9562 1.4268 -0.5753
H 1.1124 0.8563 -3.1490
C 0.2222 -0.1285 -0.0025
H 1.4384 -0.7453 -2.4914
C 0.7970 -1.3282 1.7884
C 1.3107 0.3073 -2.2313
H 2.0462 -1.2495 0.1008
C -0.7981 0.0041 0.9613
H -0.9469 -0.9049 3.0289
N 1.1917 -0.9559 0.5345
C -0.4088 -0.7746 2.1062
H 1.2430 -2.3444 3.3140
O 1.6362 -2.1438 2.4628
H -2.7097 0.9247 1.3730
C -1.9076 0.8001 0.6590
C 0.1929 0.4913 -1.2496
H -0.9940 1.7786 -2.4674
H -2.8051 2.0472 -0.8260

Structure: Cc1cccc2cc(O)[nH]c12

25
C10H11NO2S
C 1.7173 -1.0728 2.3731
H 0.8745 -0.5595 4.2859
C 2.6354 -1.6443 0.0791
H 2.9987 -0.8927 -0.6240
H -2.5465 1.0025 0.7035
H -0.3922 2.3347 -2.7366
H -1.1789 0.4501 3.3524
C 0.7254 -0.5275 3.2162
O -3.3670 0.5807 -2.1965
O -1.2959 -0.2387 -3.3284
C -0.4210 0.0377 2.7016
N 0.0459 -0.3309 -0.8198
H -1.8950 2.5072 -3.6898
H 3.4868 -2.0169 0.6435
C 0.4296 -0.4870 0.4882
S -1.9485 0.6062 -2.3677
C 1.5993 -1.0698 0.9965
H 2.6022 -1.5087 2.8182
C -1.1952 0.2626 -0.8369
H 2.2303 -2.4727 -0.5046
C -1.6148 0.5345 0.4374
C -0.5823 0.0606 1.3057
C -1.4765 2.2719 -2.7134
H 0.4634 -0.7470 -1.6344
H -1.8949 2.9200 -1.9493

Structure: Cc1cccc2cc(S(C)(=O)=O)[nH]c12